**Conformers of C=C[C@@H](OC(=O)CCc1ccccc1)[N+](=O)[O-] (calculated, isolated molecules, atoms numbered as in the SMILES, hydrogens last, from a machine-learned potential, ±0.1 kcal/mol)**

| conformer | shape | ΔE (kcal/mol) |
| --- | --- | --- |
| 1 | C1-C2-C3-O4 -3°; C2-C3-O4-C5 -172°; C3-O4-C5-O6 5°; O4-C5-C7-C8 62°; C5-C7-C8-C9 -75° | 0.00 |
| 2 | C1-C2-C3-O4 3°; C2-C3-O4-C5 -168°; C3-O4-C5-O6 5°; O4-C5-C7-C8 180°; C5-C7-C8-C9 -179° | 0.54 |
| 3 | C1-C2-C3-O4 5°; C2-C3-O4-C5 -167°; C3-O4-C5-O6 6°; O4-C5-C7-C8 88°; C5-C7-C8-C9 179° | 0.81 |
| 4 | C1-C2-C3-O4 134°; C2-C3-O4-C5 -171°; C3-O4-C5-O6 3°; O4-C5-C7-C8 -177°; C5-C7-C8-C9 178° | 0.90 |